Computed electron affinities of radicals (gas phase, 298.15 K, machine-learned potential, ±0.5 kcal/mol)

radical: anion | electron affinity (kcal/mol)
CC(=O)[CH]C(O)C1CC1: CC(=O)[CH-]C(O)C1CC1 | 51.2
CC(=O)[CH]C(O)CC(C)(C)C: CC(=O)[CH-]C(O)CC(C)(C)C | 52.1
CC(=O)[CH]C(O)C(C)(C)C: CC(=O)[CH-]C(O)C(C)(C)C | 53.0
CC(=O)CC(O)[CH]C(=O)O: CC(=O)CC(O)[CH-]C(=O)O | 54.1
CC(=O)[CH]C(O)C1CO1: CC(=O)[CH-]C(O)C1CO1 | 54.1
[CH2]C(=O)CC(O)C1CC1: [CH2-]C(=O)CC(O)C1CC1 | 54.3
[CH2]C(=O)CC(O)C(C)(C)C: [CH2-]C(=O)CC(O)C(C)(C)C | 55.1
CC(=O)[CH]C(O)B(O)O: CC(=O)[CH-]C(O)B(O)O | 55.4
[CH2]C(=O)CC(O)CC(C)(C)C: [CH2-]C(=O)CC(O)CC(C)(C)C | 55.6
[CH2]C(=O)CC(O)B(O)O: [CH2-]C(=O)CC(O)B(O)O | 56.4
[CH2]C(=O)CC(O)C1CO1: [CH2-]C(=O)CC(O)C1CO1 | 57.5
CC(=O)CC([O])C(C)(C)C: CC(=O)CC([O-])C(C)(C)C | 58.5
CC(=O)CC([O])C1CC1: CC(=O)CC([O-])C1CC1 | 58.9
CC(=O)CC([O])CC(C)(C)C: CC(=O)CC([O-])CC(C)(C)C | 59.2
CC(=O)CC([O])C1CO1: CC(=O)CC([O-])C1CO1 | 62.5
CC(=O)[CH]C(O)CC(=O)O: CC(=O)[CH-]C(O)CC(=O)O | 67.3
[CH2]C(=O)CC(O)CC(=O)O: [CH2-]C(=O)CC(O)CC(=O)O | 69.1
CC(=O)CC(O)B([O])O: CC(=O)CC(O)B([O-])O | 73.3
CC(=O)CC(O)CC([O])=O: CC(=O)CC(O)CC(=O)[O-] | 93.5